Calculated effects of one substituent (gas phase, 298.15 K, machine-learned potential, ±2 kJ/mol):

Bond dissociation enthalpy

substituent,molecule,product,bond dissociation enthalpy (kJ/mol)
propynyl,CC#CCC(=O)CCOC,[CH2]C#CC + COCC[C]=O,301.2
4-(trifluoromethyl)phenyl,COCCC(=O)Cc1ccc(C(F)(F)F)cc1,COCC[C]=O + [CH2]c1ccc(C(F)(F)F)cc1,301.3
4-methylphenyl,COCCC(=O)Cc1ccc(C)cc1,COCC[C]=O + [CH2]c1ccc(C)cc1,301.7
oxiranyl,COCCC(=O)CC1CO1,COCC[C]=O + [CH2]C1CO1,342.3
hydroxy,COCCC(=O)CO,COCC[C]=O + [CH2]O,349.1
methyl,CCC(=O)CCOC,[CH2]C + COCC[C]=O,353.3
H,COCCC(C)=O,COCC[C]=O + [CH3],355.3
hydroxymethyl,COCCC(=O)CCO,COCC[C]=O + [CH2]CO,364.4

Deprotonation enthalpy

substituent,molecule,product,deprotonation enthalpy (kJ/mol)
carbamoyl,[N-]=[N+]=NC(=O)CCCCC(N)=O,[N-]=[N+]=NC(=O)[CH-]CCCC(N)=O,1423.7
cyano,N#CCCCCC(=O)N=[N+]=[N-],N#CCCC[CH-]C(=O)N=[N+]=[N-],1445.0
formyl,[N-]=[N+]=NC(=O)CCCCC=O,[N-]=[N+]=NC(=O)[CH-]CCCC=O,1463.2
trifluoromethyl,[N-]=[N+]=NC(=O)CCCCC(F)(F)F,[N-]=[N+]=NC(=O)[CH-]CCCC(F)(F)F,1465.7
methoxycarbonyl,COC(=O)CCCCC(=O)N=[N+]=[N-],COC(=O)CCC[CH-]C(=O)N=[N+]=[N-],1471.7
H,CCCCC(=O)N=[N+]=[N-],CCC[CH-]C(=O)N=[N+]=[N-],1489.1
methoxy,COCCCCC(=O)N=[N+]=[N-],COCCC[CH-]C(=O)N=[N+]=[N-],1492.4
dimethylamino,CN(C)CCCCC(=O)N=[N+]=[N-],CN(C)CCC[CH-]C(=O)N=[N+]=[N-],1496.2

Loss of water

substituent,molecule,product,reaction enthalpy (kJ/mol)
trimethylsilyl,COC(O)(Cl)C[Si](C)(C)C,COC(Cl)=C[Si](C)(C)C + O,72.5
formyl,COC(O)(Cl)CC=O,COC(Cl)=CC=O + O,74.5
ethynyl,C#CCC(O)(Cl)OC,C#CC=C(Cl)OC + O,79.1
2-furyl,COC(O)(Cl)Cc1ccco1,COC(Cl)=Cc1ccco1 + O,79.4
H,COC(C)(O)Cl,C=C(Cl)OC + O,88.0
fluoro,COC(O)(Cl)CF,COC(Cl)=CF + O,103.4